**Torsional profiles, computed (isolated molecules, the rest relaxed at each angle, atoms numbered as in the SMILES, hydrogens last, machine-learned potential, ±0.1 kcal/mol)**

FC(F)(F)Oc1ccon1

C2-O5-C6-C7 angle (degrees): relative energy (kcal/mol)
- 0: 0.2
- 30: 0.3
- 60: 0.4
- 90: 0.8
- 120: 1.0
- 150: 0.4
- 180: 0.0
- 210: 0.4
- 240: 1.0
- 270: 0.8
- 300: 0.4
- 330: 0.3

O[C@@H](Cl)C1CCC1

O1-C2-C4-C5 angle (degrees): relative energy (kcal/mol)
- 0: 4.8
- 30: 1.4
- 60: 0.2
- 90: 2.8
- 120: 4.3
- 150: 1.3
- 180: 0.0
- 210: 2.6
- 240: 4.3
- 270: 1.7
- 300: 0.6
- 330: 3.3